Calculated vibrations (isolated molecules, harmonic)

O=C(N[C@H]1CCCCCC[C@@H]1OC(F)(F)F)c1ccon1, C13H17F3N2O3:

Vibrational wavenumbers, cm⁻¹: 21, 26, 34, 50, 61, 67, 72, 115, 160, 185, 203, 223, 233, 244, 270, 280, 322, 350, 370, 399, 428, 457, 470, 484, 492, 506, 531, 605, 610, 634, 640, 667, 678, 757, 782, 784, 814, 815, 844, 855, 878, 895, 895, 922, 931, 965, 971, 1001, 1010, 1018, 1045, 1053, 1070, 1087, 1122, 1138, 1144, 1150, 1158, 1170, 1195, 1220, 1230, 1250, 1264, 1283, 1290, 1304, 1317, 1331, 1343, 1362, 1373, 1374, 1393, 1398, 1403, 1413, 1421, 1440, 1466, 1478, 1486, 1492, 1495, 1499, 1516, 1519, 1583, 1593, 1744, 3020, 3028, 3031, 3036, 3048, 3052, 3061, 3066, 3074, 3076, 3079, 3090, 3100, 3108, 3278, 3303, 3600
Zero-point energy: 191.1 kcal/mol
Entropy at 298.15 K (vibrations below 60 cm^-1 counted as 60): 596.4 J/(mol K)
Rotational constants (GHz): 0.400, 0.212, 0.163

COC(=O)CO[C@]12NCN[C@@]13CCC[C@H]3CN2, C11H19N3O3:

Vibrational wavenumbers, cm⁻¹: 22, 42, 80, 113, 144, 150, 162, 180, 196, 240, 266, 270, 319, 341, 358, 408, 438, 464, 484, 531, 578, 584, 614, 629, 712, 717, 740, 775, 780, 831, 860, 875, 893, 910, 912, 930, 934, 944, 971, 981, 1005, 1007, 1026, 1052, 1058, 1068, 1075, 1127, 1138, 1155, 1163, 1186, 1200, 1214, 1220, 1248, 1252, 1253, 1272, 1285, 1294, 1302, 1310, 1321, 1336, 1347, 1354, 1378, 1384, 1405, 1417, 1454, 1469, 1471, 1481, 1493, 1496, 1498, 1506, 1508, 1521, 1527, 1796, 3038, 3042, 3044, 3062, 3065, 3069, 3069, 3090, 3100, 3103, 3105, 3116, 3118, 3120, 3152, 3184, 3502, 3536, 3542
Zero-point energy: 196.6 kcal/mol
Entropy at 298.15 K (vibrations below 60 cm^-1 counted as 60): 510.1 J/(mol K)
Rotational constants (GHz): 1.177, 0.292, 0.261

C#C[C@H](C=C)S/C=C\CC(C)=O, C10H12OS:

Vibrational wavenumbers, cm⁻¹: 20, 37, 44, 65, 78, 132, 140, 155, 174, 196, 244, 304, 375, 388, 430, 471, 523, 555, 579, 593, 633, 652, 660, 714, 754, 803, 819, 910, 919, 953, 961, 977, 989, 1016, 1041, 1074, 1123, 1167, 1210, 1236, 1277, 1300, 1315, 1333, 1371, 1395, 1445, 1469, 1480, 1488, 1652, 1685, 1773, 2175, 3041, 3044, 3058, 3112, 3119, 3153, 3163, 3164, 3177, 3182, 3250, 3461
Zero-point energy: 118.9 kcal/mol
Entropy at 298.15 K (vibrations below 60 cm^-1 counted as 60): 501.7 J/(mol K)
Rotational constants (GHz): 1.723, 0.378, 0.357

CN(C)CCc1cccc(N(C)C)c1, C12H20N2:

Vibrational wavenumbers, cm⁻¹: 20, 36, 48, 83, 113, 132, 180, 184, 216, 247, 253, 265, 277, 296, 356, 395, 413, 422, 454, 474, 494, 553, 583, 639, 707, 733, 786, 798, 861, 875, 880, 911, 980, 990, 1016, 1045, 1055, 1068, 1085, 1090, 1118, 1124, 1134, 1157, 1165, 1183, 1200, 1207, 1238, 1261, 1271, 1307, 1320, 1340, 1348, 1355, 1381, 1410, 1442, 1448, 1470, 1478, 1490, 1491, 1494, 1497, 1503, 1504, 1508, 1511, 1518, 1519, 1536, 1541, 1632, 1655, 2914, 2930, 2938, 2980, 2985, 3049, 3061, 3075, 3086, 3087, 3089, 3102, 3123, 3132, 3135, 3141, 3174, 3192, 3199, 3224
Zero-point energy: 190.7 kcal/mol
Entropy at 298.15 K (vibrations below 60 cm^-1 counted as 60): 513.4 J/(mol K)
Rotational constants (GHz): 1.381, 0.295, 0.258